Distorted molecules: computed positions (Å) and forces (meV/Å, ±9); atoms in the order of the SMILES, hydrogens last

O=C(O)CC(O)(O)Cl

Energy above the relaxed shape: 392 meV

atom  x (Å)   y (Å)   z (Å)   Fx (meV/Å)  Fy (meV/Å)  Fz (meV/Å)
O1    -0.486  -0.984  1.642   -488        -797        -2461
C2    -0.636  -1.233  0.419   2650        3768        3840
O3    -1.370  -2.164  -0.017  -1060       -1473       -2413
C4    0.106   -0.420  -0.624  -2204       -235        -1374
C5    0.419   0.993   -0.250  915         1003        2117
O6    1.173   1.094   0.969   -911        -92         -1458
O7    1.122   1.602   -1.243  -333        -1649       -595
Cl8   -1.160  1.901   -0.025  -77         -78         85
H9    -1.727  -2.625  0.718   -660        -785        1242
H10   -0.504  -0.409  -1.572  713         -48         908
H11   1.021   -0.903  -0.824  1186        -671        -291
H12   0.697   0.562   1.630   -23         -22         -179
H13   1.408   2.449   -0.956  292         1078        581

CS(=O)(=O)Cc1cccc(C=[N+]=[N-])c1

Energy above the relaxed shape: 2847 meV

atom  x (Å)   y (Å)   z (Å)   Fx (meV/Å)  Fy (meV/Å)  Fz (meV/Å)
C1    0.333   -2.353  1.784   -3          -4          -8
S2    0.811   -2.702  0.121   -30         -47         -26
O3    2.077   -2.071  -0.117  22          13          8
O4    0.659   -4.110  -0.109  9           29          9
C5    -0.421  -1.870  -0.872  4           1           -5
C6    -0.570  -0.412  -0.556  -47         -134        -7
C7    -1.723  0.045   0.081   -963        -1299       214
C8    -1.852  1.395   0.393   -4658       -5770       1141
C9    -0.806  1.976   0.006   -945        14688       3197
C10   0.324   1.842   -0.558  5204        -3600       -3143
C11   1.414   2.735   -0.902  -448        250         249
N12   1.328   4.004   -0.622  -95         309         111
N13   1.209   5.104   -0.357  33          -227        -63
C14   0.445   0.485   -0.872  1138        -838        -697
H15   0.364   -1.280  1.949   2           5           7
H16   1.067   -2.859  2.406   1           -3          10
H17   -0.659  -2.758  1.963   0           0           3
H18   -1.352  -2.416  -0.732  14          8           3
H19   -0.065  -2.045  -1.888  1           -9          -4
H20   -2.517  -0.648  0.324   15          -201        -42
H21   -2.747  1.751   0.883   374         417         -105
H22   -0.956  3.336   0.330   425         -3304       -811
H23   2.323   2.418   -1.383  -76         -88         23
H24   1.346   0.121   -1.347  23          -195        -62

C[Si](C)(C)C/C=N\O

Energy above the relaxed shape: 2850 meV

atom  x (Å)   y (Å)   z (Å)   Fx (meV/Å)  Fy (meV/Å)  Fz (meV/Å)
C1    1.452   0.662   -0.855  5           -25         -20
Si2   -0.340  0.458   -0.389  96          152         14
C3    -0.865  1.840   0.754   10          -23         6
C4    -1.420  0.442   -1.912  17          -13         -22
C5    -0.581  -1.189  0.511   835         -359        268
C6    0.229   -1.271  1.753   4765        -1533       2373
N7    1.757   -1.900  1.921   -9865       4742        1294
O8    1.877   -2.264  0.655   3104        -1817       -1721
H9    1.618   1.618   -1.353  -3          -12         6
H10   1.773   -0.135  -1.526  -1          13          -13
H11   2.088   0.622   0.030   -12         5           15
H12   -1.903  1.724   1.069   -13         3           -2
H13   -0.243  1.866   1.650   -2          -14         -13
H14   -0.774  2.809   0.260   -3          -5          -11
H15   -1.128  -0.361  -2.590  -4          -4          -3
H16   -1.336  1.384   -2.458  -2          -9          15
H17   -2.469  0.298   -1.654  -21         4           3
H18   -1.640  -1.276  0.764   16          -34         104
H19   -0.316  -1.999  -0.168  -5          -54         -120
H20   -0.162  -0.860  2.675   208         -61         59
H21   2.734   -2.614  0.903   877         -959        -2230

CC#C/C=C\[C@H](O)OC

Energy above the relaxed shape: 606 meV

atom  x (Å)   y (Å)   z (Å)   Fx (meV/Å)  Fy (meV/Å)  Fz (meV/Å)
C1    1.427   3.376   0.856   26          29          12
C2    1.460   1.919   0.906   10          -65         1
C3    1.483   0.711   0.941   2           39          -2
C4    1.553   -0.712  0.998   23          35          15
C5    0.604   -1.537  0.540   -28         -93         -74
C6    -0.677  -1.088  -0.080  -446        131         -410
O7    -1.782  -1.303  0.771   -4          12          13
O8    -0.807  -1.793  -1.282  -32         -665        -1042
C9    -1.867  -1.377  -2.197  -445        5740        8416
H10   0.502   3.756   1.287   -9          -1          3
H11   1.492   3.726   -0.172  -2          5           -1
H12   2.262   3.799   1.413   -20         -8          -12
H13   2.445   -1.134  1.443   -15         6           -1
H14   0.747   -2.610  0.610   -7          23          -2
H15   -0.672  -0.011  -0.261  -6          38          10
H16   -1.768  -2.228  1.035   2           5           -11
H17   -2.828  -1.422  -1.587  888         -317        -1201
H18   -1.714  -0.252  -2.329  -190        -1398       -495
H19   -1.859  -1.890  -3.003  255         -3512       -5218

FC(F)(F)O[C@H]1CCC=C1CCl

Energy above the relaxed shape: 2169 meV

atom  x (Å)   y (Å)   z (Å)   Fx (meV/Å)  Fy (meV/Å)  Fz (meV/Å)
F1    2.559   0.238   1.739   -12         -38         -34
C2    2.304   -0.840  0.983   76          40          108
F3    3.443   -1.251  0.453   -19         -3          -22
F4    1.865   -1.789  1.816   -24         -10         -6
O5    1.446   -0.582  -0.008  54          -197        -15
C6    0.161   -0.055  0.401   -215        -2203       -1859
C7    0.117   1.369   0.208   2020        4037        9796
C8    -1.172  1.920   -0.124  -1614       -32         -2314
C9    -1.555  0.741   -0.973  -1253       -160        -784
C10   -0.826  -0.341  -0.695  -499        -1249       -357
C11   -0.952  -1.688  -1.301  -150        -4          -128
Cl12  -1.532  -2.873  -0.080  18          36          9
H13   -0.127  -0.561  1.324   15          532         122
H14   0.992   1.844   -0.075  1429        486         -1561
H15   0.282   1.818   1.536   -148        -870        -3138
H16   -1.073  2.841   -0.697  -121        -4          -69
H17   -1.939  2.098   0.633   474         -176        304
H18   -2.363  0.762   -1.690  -54         -151        -52
H19   0.007   -2.061  -1.646  15          3           6
H20   -1.670  -1.692  -2.115  9           -38         -8

O=C(O)N(Oc1ccccc1)C(=O)O

Energy above the relaxed shape: 320 meV

atom  x (Å)   y (Å)   z (Å)   Fx (meV/Å)  Fy (meV/Å)  Fz (meV/Å)
O1    2.033   -0.395  -3.178  -210        18          129
C2    1.530   -0.842  -2.175  171         421         1773
O3    1.013   -2.037  -2.079  -890        -1082       806
N4    1.485   -0.133  -0.933  236         84          -1575
O5    0.987   -0.813  0.154   1729        -966        -297
C6    -0.184  -0.350  0.646   -1843       1632        -907
C7    -1.030  0.467   -0.099  -522        440         -421
C8    -2.277  0.865   0.436   1927        -878        -14
C9    -2.614  0.439   1.689   -1577       -230        1415
C10   -1.768  -0.397  2.421   -289        384         791
C11   -0.537  -0.747  1.905   638         -1276       1160
C12   2.206   1.068   -0.650  -311        -238        -1029
O13   2.203   1.503   0.451   303         405         505
O14   2.757   1.616   -1.733  -180        -573        -338
H15   0.683   -2.225  -1.149  678         576         -1420
H16   -0.743  0.821   -1.095  -72         -221        455
H17   -2.931  1.489   -0.093  -617        725         -806
H18   -3.601  0.732   2.122   1029        -268        -388
H19   -2.036  -0.694  3.450   154         106         -803
H20   0.162   -1.387  2.466   -433        423         -252
H21   2.612   1.038   -2.556  79          518         1216